**Computed reaction enthalpies from bond strengths (gas phase, 298.15 K, bond dissociation enthalpies in kJ/mol, ±2 kJ/mol)**

CN(C)CNC(=O)OCCl + C -> CCCl + CN(C)CNC(=O)O: ΔH -31.2 kJ/mol
  broken: C-O in CN(C)CNC(=O)OCCl 362.0, C-H in C 438.0
  formed: C-C in CCCl 373.0, O-H in CN(C)CNC(=O)O 458.2

C1=CC(c2cccs2)CCC1 + BrBr -> Br + BrC1CCC=CC1c1cccs1: ΔH -57.1 kJ/mol
  broken: H-C in C1=CC(c2cccs2)CCC1 415.8, Br-Br in BrBr 192.5
  formed: H-Br in Br 364.7, C-Br in BrC1CCC=CC1c1cccs1 300.7